## Bond strengths (calculated, isolated molecules, 298.15 K, some bonds left out, from a machine-learned potential, ±0.4 kcal/mol)

### CN=C(C)C

bond: radicals formed | bond dissociation enthalpy (kcal/mol)
- C-H: [CH2]C(C)=NC + [H] | 91.1
- C-H: [CH2]N=C(C)C + [H] | 87.5
- C-C: C[C]=NC + [CH3] | 86.9
- C-N: [CH3] + CC(C)=[N] | 71.7

### NS(=O)(=O)c1nnno1

- N-H: [NH]S(=O)(=O)c1nnno1 + [H] | 110.7
- N-S: [NH2] + O=[S](=O)c1nnno1 | 83.8

### CC(C)(C)CN=CCF

- C-H: [CH2]C(C)(C)CN=CCF + [H] | 102.5
- C-F: [CH2]C=NCC(C)(C)C + [F] | 99.2
- C-H: CC(C)(C)CN=[C]CF + [H] | 97.4
- C-C: [CH]=NCC(C)(C)C + [CH2]F | 89.8
- C-C: [CH3] + C[C](C)CN=CCF | 88.7
- C-H: CC(C)(C)CN=C[CH]F + [H] | 87.2
- C-H: CC(C)(C)[CH]N=CCF + [H] | 86.8
- C-N: [CH2]C(C)(C)C + [N]=CCF | 77.9
- C-C: C[C](C)C + [CH2]N=CCF | 76.0

### C#CC1C=N1

- C-H: [C]#CC1C=N1 + [H] | 131.5
- C-C: [C]#C + [CH]1C=N1 | 128.4
- C-H: C#C[C]1C=N1 + [H] | 97.6
- C-H: C#CC1[C]=N1 + [H] | 97.3